Bonds broken and formed (calculated, gas phase, 298.15 K, bond dissociation enthalpies in kcal/mol, machine-learned potential, ±0.5 kcal/mol):

OB(O)CC=Cc1ccccc1 + S → Sc1ccccc1 + C=CCB(O)O: ΔH 8.6 kcal/mol
  broken: C-C in OB(O)CC=Cc1ccccc1 116.4, S-H in S 90.9
  formed: C-S in Sc1ccccc1 87.6, C-H in C=CCB(O)O 111.1

N#CCC(=O)C=CCN + S → NS + CC=CC(=O)CC#N: ΔH 8.1 kcal/mol
  broken: N-C in N#CCC(=O)C=CCN 68.1, S-H in S 90.9
  formed: N-S in NS 66.6, C-H in CC=CC(=O)CC#N 84.3

Fc1cscn1 + Cl → Fc1ncsc1Cl + [H][H]: ΔH 21.6 kcal/mol
  broken: C-H in Fc1cscn1 120.9, Cl-H in Cl 103.0
  formed: C-Cl in Fc1ncsc1Cl 98.2, H-H in [H][H] 104.1